Distorted molecules: calculated positions (Å) and forces (eV/Å, ±0.009); atoms in the order of the SMILES, hydrogens last

C=C(C)CC(=O)O/N=C/C

Energy above the relaxed shape: 1.162 eV

atom	x (Å)	y (Å)	z (Å)	Fx (eV/Å)	Fy (eV/Å)	Fz (eV/Å)
C1	-0.483	-2.158	1.982	-0.107	0.233	-3.416
C2	0.092	-2.078	0.715	-1.212	-1.892	2.395
C3	-0.327	-3.048	-0.384	0.786	0.926	-0.825
C4	1.283	-1.232	0.476	1.511	-0.085	0.590
C5	0.994	-0.214	-0.617	0.008	0.647	2.417
O6	1.168	-0.421	-1.771	-0.402	0.798	-0.271
O7	0.489	0.972	0.056	1.075	-2.512	-2.826
N8	0.160	1.975	-0.955	1.004	-2.271	0.881
C9	-0.316	2.871	-0.246	-0.995	2.261	2.649
C10	-0.722	4.094	-0.904	-3.847	-1.939	-3.355
H11	-1.423	-2.701	2.064	0.388	-0.217	0.259
H12	-0.245	-1.460	2.745	0.384	0.365	0.581
H13	0.498	-3.728	-0.760	-0.949	0.579	0.883
H14	-1.251	-3.540	-0.152	-0.096	-0.710	0.443
H15	-0.591	-2.471	-1.273	0.168	0.185	-0.139
H16	2.119	-1.896	0.083	-0.867	0.917	0.489
H17	1.587	-0.775	1.474	-0.257	-0.283	-1.517
H18	-0.456	2.815	0.901	0.397	-0.238	-1.937
H19	-1.871	4.162	-0.848	1.642	0.254	0.135
H20	-0.290	4.933	-0.578	1.461	3.117	1.682
H21	-0.509	4.039	-2.002	-0.094	-0.135	0.884

O=C(/C=C\O)OCBr

Energy above the relaxed shape: 1.235 eV

atom	x (Å)	y (Å)	z (Å)	Fx (eV/Å)	Fy (eV/Å)	Fz (eV/Å)
O1	-0.034	1.045	-0.706	0.791	-2.321	1.738
C2	-0.026	-0.031	0.003	2.147	4.734	-2.480
C3	1.119	-0.605	0.639	2.816	5.850	-2.944
C4	2.340	0.059	0.535	-2.865	1.975	-1.740
O5	2.533	1.251	-0.109	0.041	-1.660	0.959
O6	-1.115	-0.628	0.187	-3.040	-2.780	1.196
C7	-2.271	-0.106	-0.400	0.294	-3.121	-4.877
Br8	-3.688	-1.414	-0.154	0.122	0.315	0.398
H9	1.130	-1.433	1.126	-0.458	-5.066	2.895
H10	3.253	-0.207	0.924	1.591	-1.282	1.143
H11	1.667	1.487	-0.461	-0.793	0.311	-0.464
H12	-2.510	0.806	-0.025	-0.837	2.500	1.046
H13	-2.199	-0.129	-1.614	0.189	0.545	3.130

F/C=C/CS

Energy above the relaxed shape: 1.050 eV

atom	x (Å)	y (Å)	z (Å)	Fx (eV/Å)	Fy (eV/Å)	Fz (eV/Å)
F1	-1.335	1.851	-1.494	0.052	-0.114	0.461
C2	-0.945	1.098	-0.455	-1.207	1.989	3.423
C3	-0.299	-0.047	-0.627	-0.057	0.042	0.368
C4	0.141	-0.871	0.531	0.003	-0.050	0.017
S5	1.949	-1.067	0.608	0.014	0.005	-0.006
H6	-1.297	1.661	0.782	1.222	-1.957	-4.214
H7	-0.065	-0.385	-1.628	-0.026	0.061	-0.017
H8	-0.225	-0.459	1.469	-0.005	0.020	-0.024
H9	-0.233	-1.891	0.449	0.003	0.005	-0.008
H10	2.230	0.240	0.651	0.002	0.001	0.002

CC(=O)O[C@H](CCO)Oc1ccccc1

Energy above the relaxed shape: 0.319 eV

atom	x (Å)	y (Å)	z (Å)	Fx (eV/Å)	Fy (eV/Å)	Fz (eV/Å)
C1	2.447	2.029	-1.846	-1.123	1.189	-0.415
C2	1.055	1.471	-1.793	0.084	-0.425	0.767
O3	0.466	0.981	-2.718	-0.154	0.093	-0.166
O4	0.565	1.502	-0.517	0.236	0.185	-0.517
C5	-0.712	0.878	-0.276	-0.221	1.830	-0.623
C6	-1.767	2.011	-0.058	2.061	-1.485	1.447
C7	-3.100	1.453	0.314	-0.144	0.736	0.924
O8	-3.170	1.009	1.652	0.467	-0.387	0.418
O9	-0.581	0.130	0.847	-0.377	-0.446	1.304
C10	0.125	-1.049	0.822	0.280	0.562	-1.190
C11	0.656	-1.584	-0.344	0.019	-0.161	-0.331
C12	1.352	-2.789	-0.277	-0.283	0.302	-1.501
C13	1.508	-3.426	0.918	0.556	-1.474	0.936
C14	0.992	-2.894	2.090	-0.079	0.612	0.215
C15	0.322	-1.661	2.025	0.626	-1.767	0.251
H16	2.478	2.977	-1.305	0.094	-0.204	0.004
H17	2.694	2.198	-2.882	0.147	-0.007	-0.204
H18	3.129	1.351	-1.413	0.715	-0.777	0.562
H19	-0.949	0.310	-1.154	-0.274	-0.490	-0.393
H20	-1.783	2.528	-0.973	-0.185	0.866	-1.103
H21	-1.361	2.646	0.754	-0.344	-0.126	-0.487
H22	-3.354	0.657	-0.339	-0.464	-0.771	-0.883
H23	-3.832	2.248	0.247	-0.284	-0.030	-0.184
H24	-2.408	0.427	1.812	-0.435	0.362	-0.164
H25	0.519	-1.118	-1.310	-0.017	0.061	0.077
H26	1.697	-3.247	-1.220	-0.060	0.330	0.701
H27	2.021	-4.389	0.961	-0.116	0.324	-0.058
H28	1.138	-3.414	3.048	-0.170	0.390	-0.563
H29	-0.077	-1.247	2.895	-0.551	0.706	1.174